## Electron affinities of radicals (calculated, gas phase, 298.15 K, ±2 kJ/mol)

| radical | anion | electron affinity (kJ/mol) |
| --- | --- | --- |
| CSC1CCC[C]1C(C)=O | CSC1CCC[C-]1C(C)=O | 178 |
| [CH2]C(=O)C1CCCC1SC | [CH2-]C(=O)C1CCCC1SC | 208 |
| [CH2]S(=O)(=O)OC1CCCC1 | [CH2-]S(=O)(=O)OC1CCCC1 | 232 |
| CS(=O)(=O)[C]1CCCC1[N+](=O)[O-] | CS(=O)(=O)[C-]1CCCC1[N+](=O)[O-] | 241 |
| [CH2]S(=O)(=O)C1CCCC1[N+](=O)[O-] | [CH2-]S(=O)(=O)C1CCCC1[N+](=O)[O-] | 256 |
| [CH2]S(=O)(=O)OC1CCCC1Cl | [CH2-]S(=O)(=O)OC1CCCC1Cl | 258 |